Calculated geometry (gas phase, Å, at the energy minimum)

C1CC[C@]23NCC[C@@H]2NCN[C@H]3SC1, C10H19N3S

Rotational constants (GHz): 0.878, 0.615, 0.493

33
C1CC[C@]23NCC[C@@H]2NCN[C@H]3SC1 C10H19N3S
H -0.8235 0.2995 1.9709
H 3.2573 -0.0031 1.3726
N 2.3675 0.3746 1.0777
N -0.5543 -1.5217 -0.0283
C 1.4643 -0.7231 0.7838
S -0.2648 -0.0576 -2.6727
H -2.6224 1.6221 0.9767
C -2.2667 1.2869 -1.1033
H 1.9081 -1.3885 0.0333
C 0.9665 -1.6072 1.9078
H 2.0875 2.1584 0.0116
H -1.1497 -2.1764 1.8914
C -2.1096 0.8727 0.3696
H -0.1944 1.6502 1.0617
H -2.5197 0.4366 -3.0679
H -0.1361 -2.0243 -0.8030
C 2.5656 1.1809 -0.1431
H 3.6273 1.3463 -0.3165
H 2.2423 1.0424 -2.1514
H -2.6539 -0.0637 0.5008
C -0.2811 -2.2513 1.2377
C -1.9954 0.1944 -2.1445
H -1.7017 2.1930 -1.3321
H 0.6967 -1.0175 2.7826
H -3.3180 1.5565 -1.2319
N 1.9950 0.5165 -1.3218
H -2.3684 -0.7557 -1.7685
C 0.1659 -0.2478 0.1210
H -0.1294 -3.3059 1.0175
H 0.2070 1.5526 -1.0342
C 0.5418 0.5204 -1.1704
C -0.7046 0.6903 0.9589
H 1.7011 -2.3506 2.2141

C1CC[C@]23NCC[C@@H]2NCN[C@@H]3SC1, C10H19N3S

Rotational constants (GHz): 0.922, 0.587, 0.470

33
C1CC[C@]23NCC[C@@H]2NCN[C@@H]3SC1 C10H19N3S
C 2.0943 0.6647 -1.6246
H -2.1164 2.1803 -0.6722
H -0.4129 0.9897 -1.5918
H 0.4810 -3.5669 -0.6444
H 2.8984 2.3385 -0.4431
H -3.2881 1.6176 1.4653
H -3.6020 0.5302 0.1294
H -1.2488 -0.3756 -0.9422
H 1.7481 -2.0799 -2.0068
H 3.1235 0.5273 -1.9505
C -2.4568 -0.3505 1.6942
H 1.8130 -2.8400 0.2801
H 2.4403 -0.7273 -0.0603
H -3.1919 -0.4851 2.4871
C 0.8706 -2.6330 -0.2447
H 1.3159 2.6510 -1.1539
N 1.3299 1.3406 0.5511
C 0.5504 0.1801 0.1421
C 1.6142 -0.4807 -0.7469
C -0.7254 0.5368 -0.6510
H 0.7837 2.0293 1.0478
S -0.8685 -0.2648 2.5552
C 0.2887 -0.8167 1.2723
C 1.9383 1.8849 -0.6821
N 1.0838 -1.6855 -1.3505
C -2.8303 0.8556 0.8326
N -0.0661 -2.1347 0.7446
H 1.2253 -0.9169 1.8279
H 1.4713 0.7614 -2.5124
H -1.1194 2.1360 0.7511
H -0.9814 -2.0959 0.3180
C -1.6800 1.5021 0.0631
H -2.4828 -1.2725 1.1154

C1CC[C@]23NCCC[C@@H]2[C@H]3C1, C10H17N

Rotational constants (GHz): 2.206, 0.889, 0.774

28
C1CC[C@]23NCCC[C@@H]2[C@H]3C1 C10H17N
C 2.0203 1.4141 1.2803
H 1.7920 2.4795 1.3738
H -3.4718 -0.2285 0.2156
H 0.2523 1.9100 -1.0831
H 2.7446 1.7887 -0.7229
H -0.3557 1.8000 0.8974
H -0.5685 -2.8426 -1.6035
C -0.6936 -1.7889 -1.3509
H -1.2431 -1.0758 1.1771
H 0.8426 1.1113 3.0938
C -1.3066 -0.1237 0.6581
C 0.7404 0.9391 -0.9941
H 1.2282 -0.4011 2.2536
H -2.7851 -1.7174 -1.8218
C -2.4916 -0.1880 -0.2637
H 2.6063 0.0956 -0.3256
C -2.1731 -1.5622 -0.9314
H 1.2476 -1.5371 -0.7452
H 0.9168 0.5583 -2.0046
N 0.3307 -1.4250 -0.3218
H -2.4518 -2.3372 -0.2145
H 3.0127 1.2720 1.7111
H -2.4906 0.6270 -0.9885
H -0.5200 -1.2092 -2.2677
C 2.0969 1.0596 -0.2320
C 0.9514 0.6450 2.1128
C -0.0039 -0.0261 -0.0955
C -0.2272 0.7625 1.1933

C1CC[C@@]23NCCC[C@@H]2[C@@H]3C1, C10H17N

Rotational constants (GHz): 2.158, 0.913, 0.797

28
C1CC[C@@]23NCCC[C@@H]2[C@@H]3C1 C10H17N
H 0.4079 3.4287 1.6118
C -1.7134 -1.2373 -0.1417
C 1.3084 -1.0199 -0.8994
H 1.2907 -1.0197 -1.9907
H 1.1690 -3.1947 -0.7629
H -0.3802 0.0728 1.5499
C 1.1703 1.3854 1.5206
H -0.8680 -0.5335 -1.9292
H -1.7527 -1.0598 0.9334
H 2.3466 -0.9340 -0.5719
H 1.0809 1.4404 2.6056
H -1.4624 1.9525 0.8442
C -0.8495 -2.4879 -0.4762
C 0.5815 2.6554 0.8629
H 2.2338 1.3032 1.2957
H -1.1311 3.1758 -0.3595
N 0.5222 0.1407 1.1014
C -0.9701 -0.1754 -0.9079
H -0.1960 1.5973 -1.8864
C -0.4078 1.2266 -0.8900
H 1.2846 3.0664 0.1367
C 0.4041 0.0542 -0.3452
H -1.1636 -3.3381 0.1317
C -0.7108 2.2998 0.1337
H 0.9264 -2.3314 0.7437
C 0.6875 -2.3215 -0.3193
H -1.0687 -2.7519 -1.5146
H -2.7396 -1.3938 -0.4764

C1CC[C@]23NCCC[C@H]2CCC[C@H]3NC1, C13H24N2

Rotational constants (GHz): 0.892, 0.558, 0.461

39
C1CC[C@]23NCCC[C@H]2CCC[C@H]3NC1 C13H24N2
C 2.1706 -1.0284 -0.6689
C 0.2109 -0.5518 -3.0653
H 2.3649 1.2278 1.9273
C -1.5305 1.7387 1.9799
H -2.9376 0.4878 2.9596
H -1.9150 -1.1132 -0.6377
C 0.6539 -1.2328 -0.6547
C -0.1140 0.0327 -0.2046
N -0.1494 1.8329 1.4900
H -1.2790 0.1024 3.3452
H 0.4256 -2.0268 0.0672
C 2.7091 -0.4736 0.6398
H -1.5955 0.4540 -2.4703
C 0.1847 -1.6889 -2.0445
N 0.0609 1.0448 -1.2478
H 0.4237 2.2688 2.1982
H 0.3736 -0.1957 1.8571
H 3.7854 -0.3120 0.5655
H 2.4283 -0.3324 -1.4683
H 2.5506 -1.1976 1.4456
H -0.3120 1.9220 -0.9054
C -1.6105 -0.3177 0.0410
H -2.2172 2.0248 1.1808
H -0.3974 1.5102 -3.2150
H 1.2407 -0.2710 -3.2892
H 2.1832 1.5724 0.2044
C 0.5017 0.5862 1.0945
H -1.6545 2.4880 2.7624
H -1.3172 -1.5690 1.7676
H 2.6468 -1.9828 -0.9058
C 1.9978 0.8267 0.9781
C -1.9756 -0.7533 1.4619
H -0.2461 -0.8811 -3.9999
C -1.9438 0.3744 2.5231
H -0.8271 -2.0951 -1.9916
C -0.5184 0.6707 -2.5303
H 0.8242 -2.5080 -2.3808
H -2.9789 -1.1805 1.4276
H -2.2172 0.5466 -0.2365

C1CC[C@]23NCCC[C@H]2CCC[C@@H]3NC1, C13H24N2

Rotational constants (GHz): 0.880, 0.575, 0.451

39
C1CC[C@]23NCCC[C@H]2CCC[C@@H]3NC1 C13H24N2
C 1.2527 2.3175 0.8076
N -0.0738 0.3507 -1.8690
H 0.6447 -0.2592 -3.7123
C 2.0188 -0.8799 -2.1745
H -1.2566 -2.9790 1.0313
N -1.3548 1.0063 1.6093
H 1.1360 2.0826 1.8701
H -1.8511 1.3609 -0.3426
C -2.2062 -1.3454 2.0352
H 1.5589 -2.1716 -0.5124
H 1.8190 3.2488 0.7594
H -1.9326 -1.5147 3.0792
H 0.0394 2.7635 -0.8941
C -1.0178 -1.2826 -0.2615
C -0.9272 1.2094 0.2286
C 2.0101 -1.1902 -0.6788
C 2.0102 1.2050 0.0993
H -0.1355 -1.8018 1.6328
H 3.0341 -1.2505 -0.3033
C 0.6080 -0.6453 -2.6932
C -1.1002 -1.9038 1.1357
H 0.0792 -1.6069 -2.7380
C 1.2447 -0.1219 0.1081
H 1.1828 -0.4419 1.1521
H 2.4758 -1.7020 -2.7275
H -0.6799 3.2874 0.6366
H -0.6056 -2.0342 -0.9319
H -0.9981 0.5280 -2.2446
H -3.0665 0.5068 2.6844
H -2.0281 -1.0796 -0.6353
C -2.5028 0.1400 1.8232
H -3.1563 0.2658 0.9587
H 2.6211 0.0085 -2.3653
H -0.5821 0.7572 2.2104
H -3.1342 -1.8995 1.8718
H 2.9851 1.0408 0.5653
C -0.1937 0.0170 -0.4378
H 2.1913 1.5177 -0.9293
C -0.1089 2.4958 0.1523